Calculated proton affinities of CC(C)CC(=O)OO (isolated molecules, 298.15 K, ±0.02 eV):

ion formed	atom	proton affinity (eV)
CC(C)CC(=[OH+])OO	O	8.322